**Proton affinities (calculated, isolated molecules, 298.15 K, ±2 kJ/mol)**

**CCC1OCCCC1N**

ion formed	atom	proton affinity (kJ/mol)
CCC1OCCCC1[NH3+]	N	941

**CCC1OCCCO1**

ion formed	atom	proton affinity (kJ/mol)
CCC1OCCC[OH+]1	O	833

**CCCOC1CC1OC**

ion formed	atom	proton affinity (kJ/mol)
CCC[OH+]C1CC1OC	O	851
CCCOC1CC1[OH+]C	O	842

**CCCOc1nnno1**

ion formed	atom	proton affinity (kJ/mol)
CCCOc1[nH+]nno1	N	835
CCCOc1n[nH+]no1	N	791
CCCOc1nn[nH+]o1	N	758

**CCCS(=O)(=O)C1CC1**

ion formed	atom	proton affinity (kJ/mol)
CCCS(=O)(=[OH+])C1CC1	O	837

**CCCc1ccccn1**

ion formed	atom	proton affinity (kJ/mol)
CCCc1cccc[nH+]1	N	955

**CCCc1ccnnn1**

ion formed	atom	proton affinity (kJ/mol)
CCCc1ccn[nH+]n1	N	904
CCCc1ccnn[nH+]1	N	896
CCCc1cc[nH+]nn1	N	892

**CCCc1nc(F)no1**

ion formed	atom	proton affinity (kJ/mol)
CCCc1[nH+]c(F)no1	N	819
CCCc1nc(F)[nH+]o1	N	805

**CCCc1nn[nH]n1**

ion formed	atom	proton affinity (kJ/mol)
CCCc1n[nH]n[nH+]1	N	870
CCCc1nn[nH][nH+]1	N	808
CCCc1n[nH][nH+]n1	N	800

**CCCn1ncnn1**

ion formed	atom	proton affinity (kJ/mol)
CCCn1nc[nH+]n1	N	876
CCCn1ncn[nH+]1	N	819
CCCn1nnc[nH+]1	N	813

**CCN(C)C1CCCC1**

ion formed	atom	proton affinity (kJ/mol)
CC[NH+](C)C1CCCC1	N	985